# Computed reaction enthalpies from bond strengths (isolated molecules, 298.15 K, bond dissociation enthalpies in kJ/mol, ±3 kJ/mol)

CC(C)c1ccc2cc(-c3ccccc3)oc2c1 + hydrogen chloride (Cl) -> Clc1ccc2cc(-c3ccccc3)oc2c1 + propane (CCC); broken C-C in CC(C)c1ccc2cc(-c3ccccc3)oc2c1 422.7, Cl-H in hydrogen chloride (Cl) 431.1; formed C-Cl in Clc1ccc2cc(-c3ccccc3)oc2c1 405.3, C-H in propane (CCC) 411.8; ΔH 853.8 - 817.1 = 36.7 kJ/mol